## Enthalpies of homolysis of N#CC1CCC1c1ccccc1 (calculated, isolated molecules, 298.15 K, ±2 kJ/mol)

bond: radicals formed, enthalpy of homolysis (kJ/mol)
- C-H: N#CC1CC[C]1c1ccccc1 + [H] (hydrogen atom), 368
- C-H: N#C[C]1CCC1c1ccccc1 + [H] (hydrogen atom), 389
- C-H: N#CC1C[CH]C1c1ccccc1 + [H] (hydrogen atom), 422
- C-H: N#CC1[CH]CC1c1ccccc1 + [H] (hydrogen atom), 427
- C-C: N#CC1[CH]CC1 + [c]1ccccc1 (phenyl radical), 441
- C-H: N#CC1CCC1c1c[c]ccc1 + [H] (hydrogen atom), 471
- C-H: N#CC1CCC1c1cc[c]cc1 + [H] (hydrogen atom), 473
- C-H: N#CC1CCC1c1[c]cccc1 + [H] (hydrogen atom), 473
- C-C: [C]#N + [CH]1CCC1c1ccccc1, 512